Electron affinities of radicals, computed (gas phase, 298.15 K, machine-learned potential, ±0.5 kcal/mol)

| radical | anion | electron affinity (kcal/mol) |
| --- | --- | --- |
| CN(C)[C]1CCC1=O | CN(C)[C-]1CCC1=O | 24.5 |
| CN(C)C1C[CH]C1=O | CN(C)C1C[CH-]C1=O | 45.0 |
| CP(C)[C]1CCC1=O | CP(C)[C-]1CCC1=O | 46.3 |
| CP(C)C1C[CH]C1=O | CP(C)C1C[CH-]C1=O | 48.0 |
| C[Si](C)(C)[C]1CCC1=O | C[Si](C)(C)[C-]1CCC1=O | 48.5 |
| C[Si](C)(C)C1C[CH]C1=O | C[Si](C)(C)C1C[CH-]C1=O | 44.6 |
| Cc1ccc([C]2CCC2=O)cc1 | Cc1ccc([C-]2CCC2=O)cc1 | 45.4 |
| Cc1ccc(C2C[CH]C2=O)cc1 | Cc1ccc(C2C[CH-]C2=O)cc1 | 46.6 |
| N#C[C]1CCC1=O | N#C[C-]1CCC1=O | 65.1 |
| N#CC1C[CH]C1=O | N#CC1C[CH-]C1=O | 58.7 |
| N#C[CH]C1CCC1=O | N#C[CH-]C1CCC1=O | 42.8 |
| N#CC[C]1CCC1=O | N#CC[C-]1CCC1=O | 52.7 |
| N#CCC1C[CH]C1=O | N#CCC1C[CH-]C1=O | 54.6 |
| N#Cc1ccc([C]2CCC2=O)cc1 | N#Cc1ccc([C-]2CCC2=O)cc1 | 61.0 |
| N#Cc1ccc(C2C[CH]C2=O)cc1 | N#Cc1ccc(C2C[CH-]C2=O)cc1 | 55.9 |
| [NH]C(=O)C1CCC1=O | [NH-]C(=O)C1CCC1=O | 73.3 |
| NC(=O)[C]1CCC1=O | NC(=O)[C-]1CCC1=O | 62.0 |
| NC(=O)C1C[CH]C1=O | NC(=O)C1C[CH-]C1=O | 54.3 |